Conformers of Sc1ccc(-c2cccs2)s1 (computed, gas phase, atoms numbered as in the SMILES, hydrogens last, from a machine-learned potential, ±0.1 kcal/mol)

conformer: shape | ΔE (kcal/mol)
- 1: H12-S1-C2-C3 -104°; C4-C5-C6-C7 -158° | 0.00
- 2: H12-S1-C2-C3 102°; C4-C5-C6-C7 31° | 0.55
- 3: H12-S1-C2-C3 178°; C4-C5-C6-C7 -180° | 1.73